**Isomers (computed, gas phase, 298.15 K)**

C8H15BF2N6O3 (±0.013 eV):

| isomer | ΔH relative to the lowest isomer listed (eV) |
| --- | --- |
| OC[C@]1(B(O)O)C[C@H](C(F)(F)NCn2ncnn2)CN1 | 0.000 |
| OC[C@]1(B(O)O)C[C@@H](C(F)(F)NCn2ncnn2)CN1 | 0.041 |

C15H17F2NS3 (±0.013 eV):

| isomer | ΔH relative to the lowest isomer listed (eV) |
| --- | --- |
| C[C@H]1CC[C@H](C(F)F)[C@@]2(C#Cc3ccsn3)CSC[C@H]2S1 | 0.000 |
| C[C@H]1CC[C@H](C(F)F)[C@]2(C#Cc3ccsn3)CSC[C@H]2S1 | 0.058 |
| C[C@H]1CC[C@H](C(F)F)[C@@]2(C#Cc3ccsn3)CSC[C@@H]2S1 | 0.118 |
| C[C@H]1CC[C@H](C(F)F)[C@]2(C#Cc3ccsn3)CSC[C@@H]2S1 | 0.192 |

C8H17NO2 (±0.02 eV):

| isomer | ΔH relative to the lowest isomer listed (eV) |
| --- | --- |
| CC(=O)NCOCC(C)(C)C | 0.000 |
| CC(C)[C@H]1CN(CO)CCO1 | 0.943 |
| CC(C)N1CCO[C@H](CO)C1 | 1.088 |
| CC(C)(C)[C@H]1CN(O)CCO1 | 2.104 |
| C=CCCOCOCN(C)C | 2.195 |

C11H11F3N2O (±0.012 eV):

| isomer | ΔH relative to the lowest isomer listed (eV) |
| --- | --- |
| FC(F)(F)[C@H]1CCO[C@@H]1/N=C/c1ccccn1 | 0.000 |
| FC(F)(F)[C@H]1CCO[C@H]1/N=C/c1ccccn1 | 0.062 |
| FC(F)(F)[C@H]1CCO[C@@H]1/N=C\c1ccccn1 | 0.275 |
| FC(F)(F)[C@H]1CCO[C@H]1/N=C\c1ccccn1 | 0.375 |

C8H13NO2 (±0.009 eV):

| isomer | ΔH relative to the lowest isomer listed (eV) |
| --- | --- |
| NCCC(=O)/C=C(\O)C1CC1 | 0.000 |
| NCCC(=O)/C=C(/O)C1CC1 | 0.394 |

C12H19BrFNO6S (±0.014 eV):

| isomer | ΔH relative to the lowest isomer listed (eV) |
| --- | --- |
| CCCN(C)[C@]1(C(=O)O)CO[C@@H]2C[C@](F)(Br)O[C@@]21S(C)(=O)=O | 0.000 |
| CCCN(C)[C@]1(C(=O)O)CO[C@H]2C[C@@](F)(Br)O[C@]21S(C)(=O)=O | 0.002 |
| CCCN(C)[C@]1(C(=O)O)CO[C@H]2C[C@@](F)(Br)O[C@@]21S(C)(=O)=O | 0.703 |
| CCCN(C)[C@]1(C(=O)O)CO[C@@H]2C[C@](F)(Br)O[C@]21S(C)(=O)=O | 0.866 |